Bonds broken and formed (computed, gas phase, 298.15 K, bond dissociation enthalpies in kcal/mol, machine-learned potential, ±0.6 kcal/mol):

CP(C)CC(CCl)N=O + BrBr -> CP(C)CBr + O=NC(Br)CCl: ΔH -3.7 kcal/mol
  broken: C-C in CP(C)CC(CCl)N=O 55.7, Br-Br in BrBr 46.0
  formed: C-Br in CP(C)CBr 66.7, C-Br in O=NC(Br)CCl 38.7

C#CC(COC(C)=O)C(=O)NCCl + N -> C#CC(N)C(=O)NCCl + COC(C)=O: ΔH 11.2 kcal/mol
  broken: C-C in C#CC(COC(C)=O)C(=O)NCCl 74.0, N-H in N 107.2
  formed: C-N in C#CC(N)C(=O)NCCl 70.6, C-H in COC(C)=O 99.4